Geometry (computed, gas phase, Å, at the energy minimum):

**FC(F)CCCCc1ccccc1, C11H14F2**

Rotational constants (GHz): 1.472, 0.307, 0.292

27
FC(F)CCCCc1ccccc1 C11H14F2
H -1.8158 0.8712 -1.6680
H 0.2187 0.6338 3.5377
H 0.9113 -0.8177 2.8164
H 2.1169 -1.6305 -3.2980
C -0.9528 0.3215 -2.0221
C 0.3123 0.6528 -1.5407
C 0.0206 -0.1880 2.8478
F -0.7561 -1.4498 4.6719
C -1.1190 -0.7023 -2.9505
F -2.2153 -0.2480 3.5748
C 1.4125 -0.0655 -2.0134
H 1.3094 2.3940 -0.8200
C -1.0937 -1.0085 3.4294
H -0.5230 -0.5039 0.7890
H -0.1427 -2.2068 -4.1312
C 0.8203 1.1722 0.8802
H 1.7302 0.5684 0.8243
C 0.4999 1.7316 -0.5080
H 1.0352 2.0025 1.5572
C -0.0164 -1.4115 -3.4107
H 2.4039 0.1833 -1.6551
H -1.2210 0.9366 1.5049
C 1.2528 -1.0882 -2.9401
H -0.4050 2.3396 -0.4489
H -1.3640 -1.8775 2.8296
C -0.3113 0.3345 1.4576
H -2.1079 -0.9438 -3.3141

**CSC[C@H](Cl)c1ccccc1, C9H11ClS**

Rotational constants (GHz): 0.922, 0.744, 0.493

22
CSC[C@H](Cl)c1ccccc1 C9H11ClS
C -1.0223 -1.0054 0.8196
H 0.5289 0.1550 2.5146
C 1.0633 0.1462 1.5682
H 0.1863 2.3528 -1.4355
H -2.8073 -1.9291 0.0684
C -1.2037 -2.0254 -1.3552
S -0.1824 2.5583 0.9335
H 1.9191 2.0850 1.8816
H 0.5807 -1.9841 -2.5502
H 1.8872 1.5931 0.1887
H -1.0219 1.1674 -0.8757
H 1.9144 -0.7911 -0.8500
H -1.4696 -0.7264 1.7641
H -1.4493 2.8840 -1.0178
C 0.1278 -1.7055 -1.6093
H -1.7865 -2.5490 -2.0993
C -1.7766 -1.6774 -0.1382
C -0.6552 2.1843 -0.7665
Cl 2.6619 -0.6123 1.9284
C 1.3243 1.5802 1.1222
C 0.8773 -1.0306 -0.6554
C 0.3037 -0.6702 0.5639

**C#C[C@](O)(Cc1cccs1)OC, C9H10O2S**

Rotational constants (GHz): 1.765, 0.520, 0.468

22
C#C[C@](O)(Cc1cccs1)OC C9H10O2S
C 3.2168 -0.3772 1.4570
O -0.1573 0.6927 -1.4858
C 0.8178 0.1786 1.2149
H 0.3223 0.6915 -3.4400
H 0.2468 -1.3430 2.6290
H -0.4681 1.8336 0.7324
C -0.5081 0.7500 0.8278
C -1.0197 0.1811 -0.5051
H 4.2895 -0.3969 1.3662
C -0.4701 0.2944 -2.8139
C -3.5308 1.0284 -0.8984
H -1.2377 0.4999 1.5961
H 2.8023 -1.9511 2.8753
H -0.4999 -0.7905 -2.8985
O -1.0283 -1.2204 -0.4957
C -2.4113 0.6157 -0.7349
C 2.4225 -1.1741 2.2308
H -0.1788 -1.4962 -0.1293
H -4.5225 1.3791 -1.0440
H -1.4292 0.7102 -3.1261
C 1.0449 -0.8520 2.0912
S 2.2987 0.7462 0.5509

**CS(=O)(=O)C[C@](N)(O)[C@@H]1CO1, C5H11NO4S**

Rotational constants (GHz): 2.088, 0.582, 0.559

22
CS(=O)(=O)C[C@](N)(O)[C@@H]1CO1 C5H11NO4S
H -1.7360 -0.8252 2.6127
H 1.0325 -0.2112 2.3290
H -0.1333 -1.1224 -2.9078
O -0.3653 -1.1864 0.4647
H 1.5483 -1.6911 -3.0777
H 0.6500 -2.0097 -1.5551
H -2.4917 0.7812 3.1056
N 1.1407 0.3291 1.4820
O 1.5582 1.1014 -2.8696
H -0.7293 0.8780 -1.2655
C 0.7961 -1.3248 -2.3826
H 0.5298 1.8978 -0.5502
H -1.0967 1.9651 1.3878
S 1.4506 0.1915 -1.7676
O -2.4653 0.3802 1.0152
C -0.0155 0.1817 0.6611
O 2.6154 -0.1138 -0.9820
H -1.3164 -1.1981 0.2892
C 0.1982 0.8687 -0.6922
C -1.1714 0.8851 1.3520
C -1.9725 0.1987 2.3577
H 1.9735 0.0243 0.9933

**C=C[C@H](C)O/C=C/c1ccc(C)cc1, C13H16O**

Rotational constants (GHz): 1.963, 0.267, 0.240

30
C=C[C@H](C)O/C=C/c1ccc(C)cc1 C13H16O
O 2.4320 -0.6593 -1.3024
H -3.8682 0.8767 1.3257
C -0.9620 -1.6463 1.2152
C -1.8701 0.4965 0.6592
H 0.6117 1.0491 -0.1968
H 1.0499 -1.9585 -0.6599
H -1.7702 1.4666 0.1889
H -4.4603 -1.0873 3.6569
C -3.2209 -1.0852 1.9010
H 4.8194 1.5890 -1.7014
H 2.7843 1.1356 -0.3524
H -2.2500 -2.9503 2.3179
C -4.4910 -1.4353 2.6235
H 4.4983 0.1528 -2.6833
H 1.2369 3.3049 -2.9315
C 2.1524 1.4935 -2.3617
C -3.0566 0.1606 1.2976
C 0.4271 -0.0112 -0.1045
H 1.8618 3.2210 -1.1951
H -4.6475 -2.5123 2.6412
C 2.9050 0.6885 -1.3441
C 1.2599 -0.8976 -0.6661
C -0.8020 -0.4032 0.5952
H 2.0101 1.0111 -3.3225
H -0.1413 -2.3508 1.2267
H 4.8957 -0.0262 -0.9687
C 1.7260 2.7365 -2.1543
C 4.3765 0.5951 -1.6956
C -2.1534 -1.9808 1.8455
H -5.3535 -0.9732 2.1459

**FC(F)(F)c1nc(Cc2ccccc2)cs1, C11H8F3NS**

Rotational constants (GHz): 1.469, 0.199, 0.193

24
FC(F)(F)c1nc(Cc2ccccc2)cs1 C11H8F3NS
C 0.8755 -1.2220 1.8001
H 1.3271 -1.3146 3.8944
C 2.2947 0.1921 0.4784
F -4.3736 1.7192 -2.8603
H 0.0392 -1.9056 1.8725
H 1.0285 -0.9986 -1.5549
H -0.5367 1.3896 0.7648
C 2.6736 -0.0093 2.8496
S -2.4281 1.8249 -0.7276
C -3.5654 0.6666 -3.0304
C 1.2159 -0.6872 0.5584
H 2.5677 0.6132 -0.4808
C -1.0488 1.0293 -0.1111
N -1.5818 -0.2689 -1.9408
C -0.7391 -0.0610 -0.8765
C 3.0206 0.5300 1.6156
F -3.0382 0.7511 -4.2495
H 3.8566 1.2104 1.5375
H -0.0097 -2.0214 -0.5880
F -4.3163 -0.4320 -2.9911
C 0.4012 -1.0134 -0.6620
H 3.2393 0.2490 3.7333
C 1.5991 -0.8879 2.9395
C -2.5013 0.6463 -1.9711